**Geometry (calculated, gas phase, Å, at the energy minimum)**

18
C5H9ClN2O
H -1.719 -0.721 1.062
H 1.038 -0.074 -0.914
N 0.987 -1.026 -0.598
H 1.911 -2.838 -0.397
H 2.574 -1.776 -1.683
N -0.915 -0.360 0.577
H 0.147 2.805 0.012
Cl 3.467 -1.265 0.426
C 2.147 -1.824 -0.690
H -2.698 1.107 -0.860
C 0.214 1.763 0.284
C -0.895 1.015 0.290
O -0.071 -2.441 0.838
C -2.257 1.575 0.020
C 0.019 -1.344 0.327
H -2.920 1.379 0.864
H 1.180 1.375 0.571
H -2.209 2.650 -0.130

Structure: C=C(C)NC(=O)NCCl

17
C4H9N3O
N 0.591 0.304 2.279
H -0.746 -2.530 -0.449
C -0.607 0.464 -2.222
H 0.147 1.042 0.071
C -0.830 -1.824 -1.256
C -0.505 -0.536 -1.111
N -0.030 0.051 0.072
H -1.186 -2.152 -2.220
H -1.255 1.295 -1.940
H 0.375 0.876 -2.462
O 0.112 -1.757 1.487
H 0.629 2.252 2.617
H -1.013 -0.002 -3.114
C 0.220 -0.569 1.259
N 1.024 1.600 1.956
H 2.034 1.667 1.993
H 1.041 -0.180 3.040

Structure: C=C(C)NC(=O)NN